**Conformers, computed (isolated molecules, atoms numbered as in the SMILES, hydrogens last, from a machine-learned potential, ±0.1 kcal/mol)**

S/C=N/CC1CC1

| conformer | shape | ΔE (kcal/mol) |
| --- | --- | --- |
| 1 | H8-S1-C2-N3 0°; C2-N3-C4-C5 116°; N3-C4-C5-C6 -155° | 0.00 |
| 2 | H8-S1-C2-N3 -1°; C2-N3-C4-C5 120°; N3-C4-C5-C6 34° | 0.37 |
| 3 | H8-S1-C2-N3 -180°; C2-N3-C4-C5 -116°; N3-C4-C5-C6 155° | 0.86 |
| 4 | H8-S1-C2-N3 180°; C2-N3-C4-C5 123°; N3-C4-C5-C6 35° | 1.14 |

S/C=N\CC1CC1

| conformer | shape | ΔE (kcal/mol) |
| --- | --- | --- |
| 1 | H8-S1-C2-N3 -179°; C2-N3-C4-C5 180°; N3-C4-C5-C6 36° | 0.00 |
| 2 | H8-S1-C2-N3 178°; C2-N3-C4-C5 112°; N3-C4-C5-C6 -155° | 0.41 |
| 3 | H8-S1-C2-N3 180°; C2-N3-C4-C5 -175°; N3-C4-C5-C6 156° | 0.44 |
| 4 | H8-S1-C2-N3 177°; C2-N3-C4-C5 91°; N3-C4-C5-C6 80° | 0.70 |
| 5 | H8-S1-C2-N3 0°; C2-N3-C4-C5 179°; N3-C4-C5-C6 35° | 0.74 |

c1nnnc2c1CCOCC2

| conformer | shape | ΔE (kcal/mol) |
| --- | --- | --- |
| 1 | differs in other angles | 0.00 |
| 2 | differs in other angles | 3.39 |